Calculated geometry and vibrations (isolated molecules, Å, at the energy minimum)

Clc1nnncc1/C=N/O/C=C/[C@H]1CCCNCC1, C12H16ClN5O

Vibrational wavenumbers, cm⁻¹: 11, 16, 35, 62, 88, 94, 121, 128, 163, 180, 184, 210, 236, 270, 293, 295, 319, 370, 379, 406, 442, 454, 459, 493, 535, 565, 592, 641, 693, 726, 755, 776, 792, 826, 848, 870, 894, 911, 932, 944, 956, 958, 967, 976, 1031, 1040, 1049, 1054, 1099, 1109, 1123, 1144, 1159, 1176, 1194, 1212, 1216, 1239, 1276, 1294, 1306, 1311, 1320, 1325, 1333, 1352, 1368, 1375, 1378, 1391, 1395, 1418, 1425, 1477, 1487, 1489, 1504, 1509, 1523, 1528, 1593, 1640, 1726, 2956, 2972, 2978, 3021, 3032, 3034, 3055, 3073, 3076, 3081, 3083, 3154, 3171, 3212, 3235, 3564
Zero-point energy: 176.1 kcal/mol
Entropy at 298.15 K (vibrations below 60 cm^-1 counted as 60): 576.5 J/(mol K)
Rotational constants (GHz): 0.936, 0.092, 0.086

35
Clc1nnncc1/C=N/O/C=C/[C@H]1CCCNCC1 C12H16ClN5O
H -1.97 0.84 -1.90
O 0.81 -2.03 0.51
H 0.62 0.00 0.87
C 0.75 -2.59 4.67
H 0.27 4.11 -0.61
C -1.26 2.00 -3.60
C 0.60 -0.73 0.08
N -1.43 3.51 -1.64
N 1.01 -4.06 6.41
H -1.55 4.12 -3.69
H 0.98 0.99 -2.58
N 0.81 -2.10 1.88
H -1.76 4.42 -1.34
C 0.99 -3.30 2.28
H 0.41 -1.35 -1.88
N 1.26 -5.05 5.57
H 0.54 -1.57 4.38
H 0.61 3.60 -2.25
C 0.31 1.99 -0.82
C 0.42 -0.50 -1.21
C -1.84 3.29 -3.02
C 1.25 -4.82 4.26
C 1.00 -3.57 3.71
C 0.19 0.85 -1.83
H -2.93 3.24 -3.03
H -1.90 1.70 -4.44
C -0.01 3.38 -1.37
C -1.14 0.84 -2.61
Cl 1.58 -6.18 3.27
N 0.76 -2.83 5.98
H -0.37 1.82 0.01
H -1.19 -0.10 -3.16
H 1.12 -4.11 1.57
H -0.28 2.19 -4.03
H 1.33 1.99 -0.42

Clc1nnncc1/C=N/O/C=C\[C@H]1CCCNCC1, C12H16ClN5O

Vibrational wavenumbers, cm⁻¹: 8, 12, 27, 31, 64, 96, 100, 132, 168, 180, 186, 240, 253, 287, 293, 316, 336, 374, 411, 430, 453, 457, 506, 526, 544, 565, 570, 653, 699, 746, 754, 772, 792, 797, 834, 864, 890, 900, 939, 945, 955, 966, 976, 983, 1010, 1031, 1047, 1063, 1077, 1098, 1110, 1142, 1149, 1170, 1196, 1212, 1218, 1222, 1260, 1271, 1279, 1319, 1323, 1338, 1357, 1367, 1368, 1369, 1387, 1390, 1402, 1419, 1432, 1480, 1491, 1494, 1498, 1508, 1514, 1528, 1593, 1641, 1723, 2929, 2943, 3027, 3034, 3038, 3056, 3071, 3075, 3080, 3082, 3088, 3169, 3170, 3211, 3230, 3539
Zero-point energy: 176.2 kcal/mol
Entropy at 298.15 K (vibrations below 60 cm^-1 counted as 60): 575.1 J/(mol K)
Rotational constants (GHz): 0.921, 0.099, 0.093

35
Clc1nnncc1/C=N/O/C=C\[C@H]1CCCNCC1 C12H16ClN5O
O 0.45 -0.50 1.40
N 1.74 -2.37 6.44
N -0.29 1.36 -4.44
C -1.04 2.74 -2.51
Cl -1.04 -4.61 3.91
N 0.85 -0.86 2.66
H -1.17 -0.35 -3.51
H 1.13 -0.68 -2.20
H 0.34 -0.60 -4.38
H 1.28 2.15 -0.40
C 0.29 -1.95 3.02
C -1.30 2.28 -3.94
C 1.46 -1.87 5.24
C 1.05 0.69 1.01
C 0.60 -2.49 4.34
H 1.95 -0.94 4.98
H -1.30 3.15 -4.60
C -0.19 0.10 -3.72
N 0.34 -4.15 6.04
N 1.18 -3.50 6.83
H -0.64 -0.23 -0.77
H 1.40 0.99 -2.64
H -1.61 2.12 -0.52
H -0.02 3.11 -2.43
C -1.33 1.66 -1.47
H -2.21 1.09 -1.80
H -0.40 -2.48 2.37
H 1.73 1.09 1.74
H -0.49 1.17 -5.42
C 0.62 0.25 -2.44
C 0.76 1.23 -0.17
H -1.70 3.58 -2.32
H -2.31 1.84 -3.97
C -0.18 0.67 -1.19
C 0.06 -3.67 4.84

Cc1ccncc1, C6H7N

Vibrational wavenumbers, cm⁻¹: 22, 206, 336, 385, 489, 518, 680, 740, 806, 816, 886, 978, 1004, 1006, 1010, 1064, 1093, 1111, 1240, 1255, 1263, 1363, 1418, 1443, 1496, 1497, 1534, 1612, 1652, 3044, 3112, 3134, 3169, 3171, 3188, 3191
Zero-point energy: 72.8 kcal/mol
Entropy at 298.15 K (vibrations below 60 cm^-1 counted as 60): 328.0 J/(mol K)
Rotational constants (GHz): 5.911, 2.542, 1.797

14
Cc1ccncc1 C6H7N
H -0.31 1.08 2.36
C -0.25 0.18 0.41
N 1.13 -0.75 -1.87
C 1.70 -0.72 -0.66
H -1.73 1.40 1.37
H 2.73 -1.07 -0.62
C -0.85 0.15 -0.84
H 1.60 -0.27 1.43
H -1.50 -0.18 2.11
C 1.07 -0.27 0.49
H -0.59 -0.35 -2.91
C -0.99 0.65 1.63
C -0.13 -0.32 -1.93
H -1.87 0.49 -0.97